Electron affinities of radicals, calculated (isolated molecules, 298.15 K, ±0.5 kcal/mol)

radical: anion | electron affinity (kcal/mol)
- O=C1[CH]CC(CF)N1: O=C1[CH-]CC(CF)N1 | 37.5
- O=C1CCC(CF)[N]1: O=C1CCC(CF)[N-]1 | 68.1
- COCSC(=O)[CH]N: COCSC(=O)[CH-]N | 36.1
- COCSC(=O)C[NH]: COCSC(=O)C[NH-] | 30.5
- O=C1[CH]CC(Br)O1: O=C1[CH-]CC(Br)O1 | 54.3